Enthalpies of isomers, computed (gas phase, 298.15 K)

C8H17N3O2 (±0.6 kcal/mol)

isomer	ΔH relative to the lowest isomer listed (kcal/mol)
CC(=O)N[C@H](N)C(=O)NCC(C)C	0.0
CN(C)[C@H]1C[C@@H](NC(=O)O)CCN1	19.0
C[C@H]1C[C@H](N)C[C@@H](NO)[C@@H]1/C=N\O	96.5
CN[C@H]1CCN[C@H]1NC(=O)CCO	30.5
CC(=O)NN1CCO[C@H](N(C)C)C1	61.6
CC(=O)CCNC(=O)[C@H](N)N(C)C	26.7
CO[C@]12CC[C@@H](NO)[C@@]1(NN)CC2	113.1
O=CN1CCC[C@H](NNCCO)C1	56.0

C5H8O4 (±0.4 kcal/mol)

isomer	ΔH relative to the lowest isomer listed (kcal/mol)
COO/C=C/CC(=O)O	0.0
COC(=O)C/C=C\OO	2.6

C8H9F3S (±0.2 kcal/mol)

isomer	ΔH relative to the lowest isomer listed (kcal/mol)
C=CC(C=C)S/C=C\C(F)(F)F	1.8
C=CC(C=C)S/C=C/C(F)(F)F	0.0

C4H5NO (±0.16 kcal/mol)

isomer	ΔH relative to the lowest isomer listed (kcal/mol)
N#C/C=C\CO	0.7
N#C/C=C/CO	0.0

C10H10N2O3 (±0.7 kcal/mol)

isomer	ΔH relative to the lowest isomer listed (kcal/mol)
NC(=O)C(=O)CCC(=O)c1ccncc1	13.4
COc1ccc(N(CC#N)C(=O)O)cc1	24.6
CC(=O)NC(=O)C(=O)c1ccc(N)cc1	0.0

C10H17F2NO (±0.2 kcal/mol)

isomer	ΔH relative to the lowest isomer listed (kcal/mol)
FC(F)[C@H]1COCC[C@H]2CCCN[C@@H]21	2.9
FC(F)[C@H]1COCC[C@H]2CCCN[C@H]21	1.3
FC(F)[C@H]1COCC[C@@H]2CCCN[C@@H]21	0.0
FC(F)[C@H]1COCC[C@@H]2CCCN[C@H]21	2.0

C9H9NO2 (±0.2 kcal/mol)

isomer	ΔH relative to the lowest isomer listed (kcal/mol)
C=CCC(=O)/N=C\c1ccco1	1.1
C=CCC(=O)/N=C/c1ccco1	0.0

C7H13NO2 (±0.5 kcal/mol)

isomer	ΔH relative to the lowest isomer listed (kcal/mol)
CC(C)C(O)(O)CCC#N	14.2
CC(=O)C[C@H](C)CC(N)=O	0.0